# Electron affinities of radicals (calculated, gas phase, 298.15 K, ±0.4 kcal/mol)

| radical | anion | electron affinity (kcal/mol) |
| --- | --- | --- |
| [O]P(=O)(O)CCCl | O=P([O-])(O)CCCl | 104.7 |